Calculated positions (pm) and forces (nN, ±0.014), distorted molecules. Atoms in the order of the SMILES, hydrogens last

COc1ccc([C@@H]2CC[C@H](CF)C2=O)cc1

Energy above the relaxed shape: 40 zJ

atom  x (pm)  y (pm)  z (pm)  Fx (nN)  Fy (nN)  Fz (nN)
C1    -532.1  -60.9   -54.7   0.029    -0.016   -0.027
O2    -435.7  -57.6   48.6    -0.002   -0.004   0.008
C3    -306.5  -37.2   11.2    0.017    0.006    0.011
C4    -264.6  -17.3   -119.7  -0.032   0.007    -0.046
C5    -128.9  2.8     -145.8  -0.026   0.001    0.019
C6    -34.7   3.1     -44.1   0.049    -0.004   -0.021
C7    111.2   21.8    -73.0   -0.032   0.015    0.024
C8    201.6   -99.0   -45.8   0.007    -0.035   -0.035
C9    343.0   -39.9   -36.1   0.056    0.012    0.437
C10   324.5   95.8    32.9    -0.185   1.087    0.963
C11   347.8   101.8   185.4   3.106    -8.399   -3.825
F12   272.3   -4.9    241.5   0.151    1.325    0.090
C13   178.2   133.2   7.3     0.011    -0.003   -0.215
O14   125.9   233.9   47.6    0.000    -0.012   0.028
C15   -78.9   -16.7   87.3    0.014    0.004    -0.037
C16   -212.8  -36.5   114.9   -0.052   -0.029   0.074
H17   -627.4  -78.9   -6.3    -0.011   -0.001   0.009
H18   -535.8  34.0    -108.4  -0.003   0.003    0.006
H19   -511.3  -141.6  -125.3  -0.016   0.019    0.008
H20   -334.8  -16.8   -201.6  0.013    -0.004   0.012
H21   -97.2   18.7    -248.1  0.011    -0.001   0.004
H22   123.6   51.2    -178.0  -0.003   0.005    0.013
H23   192.7   -175.0  -123.1  0.012    0.024    0.018
H24   173.5   -144.0  49.4    0.000    0.003    0.027
H25   411.3   -104.9  18.1    0.009    -0.045   0.015
H26   383.7   -25.1   -136.3  -0.002   0.078    0.055
H27   387.9   174.2   -9.2    -0.043   0.005    -0.139
H28   322.0   189.5   226.4   -1.693   4.871    2.447
H29   454.3   71.1    203.9   -1.414   1.075    0.105
H30   -7.6    -15.8   168.7   0.014    0.004    0.016
H31   -247.5  -51.5   216.1   0.014    0.010    -0.045

Bond to hydrogen, length, relaxed length, force on H away from its neighbour:
C1–H17 108.4 108.4 0.014
C1–H18 109.1 109.1 0.000
C1–H19 109.2 109.2 -0.022
C4–H20 107.9 107.9 -0.018
C5–H21 108.3 108.3 -0.001
C7–H22 109.7 109.7 -0.011
C8–H23 108.8 108.8 -0.031
C8–H24 109.0 109.0 0.022
C9–H25 108.8 108.8 0.040
C9–H26 109.2 109.2 -0.041
C10–H27 109.3 109.3 0.032
C11–H28 100.2 108.9 5.701
C11–H29 112.4 109.0 -1.617
C15–H30 108.2 108.2 0.021
C16–H31 108.0 108.0 -0.048

N[C@@H](S)C(=O)NCCF

Energy above the relaxed shape: 140 zJ

atom  x (pm)  y (pm)  z (pm)  Fx (nN)  Fy (nN)  Fz (nN)
N1    158.8   172.7   -48.3   3.032    5.502    0.844
C2    119.3   78.1    -139.8  -2.725   -4.847   -2.546
S3    252.7   -34.2   -189.8  1.878    0.321    -0.021
C4    3.1     -15.1   -87.6   -0.045   2.764    2.707
O5    -30.9   -120.3  -133.2  0.253    -2.630   -2.638
N6    -62.3   32.1    21.5    2.473    4.229    -1.745
C7    -176.2  -35.5   73.6    1.341    5.863    6.096
C8    -125.0  -120.0  185.4   -4.464   -6.068   -0.995
F9    -69.8   -55.7   286.9   1.589    2.832    1.982
H10   224.9   134.1   19.4    -0.519   0.169    -0.350
H11   210.1   253.6   -96.9   -1.767   -2.679   1.747
H12   80.0    118.1   -233.3  -0.035   0.828    0.454
H13   176.1   -136.0  -222.7  -0.713   -0.741   -0.220
H14   -31.7   126.5   54.2    -0.997   -2.204   -0.490
H15   -236.9  46.7    125.1   0.540    -1.775   -1.392
H16   -233.4  -85.0   4.3     -1.651   -2.059   -2.667
H17   -51.2   -190.5  143.9   -0.576   -0.011   0.439
H18   -217.2  -174.5  229.8   2.382    0.504    -1.204

Bond to hydrogen, length, relaxed length, force on H away from its neighbour:
N1–H10 102.2 101.3 -0.631
N1–H11 107.4 100.9 -3.652
C2–H12 109.0 108.9 -0.073
S3–H13 131.6 134.0 1.043
N6–H14 104.5 100.6 -2.437
C7–H15 114.4 108.8 -2.188
C7–H16 102.6 109.0 3.716
C8–H17 110.2 108.8 -0.544
C8–H18 115.9 108.9 -2.592

C=C[C@@H](OC/C=C\CO)C(N)=O

Energy above the relaxed shape: 1111 zJ

atom  x (pm)  y (pm)  z (pm)  Fx (nN)  Fy (nN)  Fz (nN)
C1    296.3   -166.2  88.2    1.301    -2.859   6.712
C2    250.2   -83.2   2.1     5.855    -4.117   3.293
C3    121.1   -55.3   4.2     -14.080  0.608    -12.127
O4    29.2    -98.0   94.7    7.829    -1.002   4.140
C5    -101.0  -108.1  59.0    1.380    -8.749   2.873
C6    -164.5  5.8     89.1    -13.934  13.967   -6.503
C7    -260.5  85.0    -22.5   11.184   -10.814  8.312
C8    -249.0  50.8    -163.3  -7.321   10.171   0.332
O9    -141.6  3.0     -209.9  8.420    -7.508   -4.251
C10   104.5   85.3    -32.6   -2.561   12.439   4.167
N11   117.1   166.7   85.3    0.804    -0.366   5.169
O12   73.9    154.7   -131.2  1.271    -4.448   -0.356
H13   397.4   -176.2  108.6   3.229    -0.805   -0.817
H14   242.5   -202.5  176.5   -0.842   0.010    -1.325
H15   316.1   -45.6   -63.8   2.522    2.697    -3.927
H16   77.8    -100.0  -105.0  1.495    0.934    3.115
H17   -130.8  -188.0  128.6   -0.861   0.082    0.484
H18   -112.5  -161.1  -28.6   -0.536   -0.135   -4.232
H19   -184.5  45.4    189.2   0.975    -0.603   -0.518
H20   -288.6  169.6   19.6    -3.184   6.088    2.181
H21   -335.7  -9.8    -178.3  -0.812   -1.177   -1.680
H22   -267.6  156.3   -214.6  -0.733   -2.666   0.839
H23   -58.0   50.1    -222.7  -1.287   1.398    1.193
H24   126.2   121.6   184.6   -0.247   1.176    -4.654
H25   104.9   273.1   100.7   0.134    -4.321   -2.419

Bond to hydrogen, length, relaxed length, force on H away from its neighbour:
C1–H13 103.6 107.9 3.067
C1–H14 109.6 107.9 -0.658
C2–H15 100.5 108.5 5.238
C3–H16 125.7 109.3 -3.554
C5–H17 110.1 108.8 0.480
C5–H18 103.0 108.8 3.728
C6–H19 109.5 108.5 -0.870
C7–H20 98.6 108.6 7.063
C8–H21 106.8 109.3 1.562
C8–H22 118.8 109.4 -2.616
O9–H23 96.8 96.9 -0.589
N11–H24 109.4 100.5 -4.728
N11–H25 108.2 100.3 -4.609